Geometry of O=C(O)C/C(O)=C\C(=O)CBr, C6H7BrO4, computed (gas phase, Å, at the energy minimum)

Rotational constants (GHz): 1.932, 0.281, 0.263

18
C6H7BrO4
C -1.3115 1.3417 -1.9506
H -2.4943 1.0228 -0.0663
O -2.4238 1.7152 -1.6441
O -2.0666 0.5304 0.6595
C 2.0129 -1.6577 1.9918
H -1.3857 2.2242 -3.5893
C -0.0594 -0.4948 1.1554
H 0.5922 0.9005 -1.1315
O 1.8160 -0.9225 -0.2422
C -0.4044 0.4631 -1.1403
H -0.4515 -0.6466 2.1509
H -0.2691 -0.4681 -1.6938
O -0.7484 1.6761 -3.1125
H 2.9675 -2.0269 1.6385
Br 2.3773 -0.3780 3.4082
H 1.4226 -2.4485 2.4455
C -0.8463 0.1550 0.2689
C 1.2725 -0.9859 0.8520